Reaction energies, calculated (gas phase, 298.15 K, ±0.9 kcal/mol)

reaction: ΔH (kcal/mol) | ΔG (kcal/mol) | log10 K
CCC(NC(=O)c1ccc([N+](=O)[O-])cc1)N(C)C + O (water) → CCC(NC(=O)c1ccccc1)N(C)C + O[N+](=O)[O-] (nitric acid): 29.7 | 28.2 | -20.7
CCC(NC(=O)c1ccccc1Cl)N(C)C + Cl (hydrogen chloride) → CCC(NC(=O)c1ccccc1)N(C)C + ClCl (chlorine): 27.4 | 26.5 | -19.4
CCC(NC(=O)c1cccc(Cl)c1)N(C)C + Cl (hydrogen chloride) → CCC(NC(=O)c1ccccc1)N(C)C + ClCl (chlorine): 27.8 | 27.2 | -19.9
CCC(NC=O)N(C)C + Cc1ccccc1 (toluene) → CCC(NC(=O)c1ccccc1)N(C)C + C (methane): -8.7 | -5.3 | 3.9
CCC(NC=O)OC + Cc1ccccc1 (toluene) → CCC(NC(=O)c1ccccc1)OC + C (methane): -8.7 | -5.3 | 3.9
CCC(NC(=O)c1ccc(Cl)cc1)OC + Cl (hydrogen chloride) → CCC(NC(=O)c1ccccc1)OC + ClCl (chlorine): 29.1 | 28.6 | -21.0
CCC(NC(=O)c1cccc([N+](=O)[O-])c1)OC + O (water) → CCC(NC(=O)c1ccccc1)OC + O[N+](=O)[O-] (nitric acid): 29.8 | 28.3 | -20.8
CCC (propane) + COCNC(=O)c1ccccc1 → CCC(NC(=O)c1ccccc1)OC + C (methane): -7.8 | -5.9 | 4.3
CC(=O)OC(NC(=O)c1ccccc1)C(C)Cl + Cl (hydrogen chloride) → CCC(NC(=O)c1ccccc1)OC(C)=O + ClCl (chlorine): 29.1 | 28.1 | -20.6
CCC(NC(=O)c1cccc([N+](=O)[O-])c1)OC(C)=O + O (water) → CCC(NC(=O)c1ccccc1)OC(C)=O + O[N+](=O)[O-] (nitric acid): 29.8 | 28.0 | -20.6
CCC(NC=O)OC(C)=O + Cc1ccccc1 (toluene) → CCC(NC(=O)c1ccccc1)OC(C)=O + C (methane): -9.0 | -5.1 | 3.8
CCC(NC(=O)c1ccccc1)OC(=O)CCl + Cl (hydrogen chloride) → CCC(NC(=O)c1ccccc1)OC(C)=O + ClCl (chlorine): 22.8 | 21.5 | -15.8
CN(C)C(N)NC(=O)c1ccccc1 + Br (hydrogen bromide) → CN(C)C(Br)NC(=O)c1ccccc1 + N (ammonia): -3.3 | -4.2 | 3.1
CN(C)C(Br)NC(=O)c1ccccc1[N+](=O)[O-] + O (water) → CN(C)C(Br)NC(=O)c1ccccc1 + O[N+](=O)[O-] (nitric acid): 24.6 | 23.0 | -16.9
CN(CCl)C(Br)NC(=O)c1ccccc1 + Cl (hydrogen chloride) → CN(C)C(Br)NC(=O)c1ccccc1 + ClCl (chlorine): 29.5 | 28.5 | -20.9